Effects of one substituent, computed (isolated molecules, 298.15 K, ±0.5 kcal/mol):

**Bond dissociation enthalpy**

substituent	molecule	product	bond dissociation enthalpy (kcal/mol)
H	COC(=O)C(O)C(C)=O	COC(=O)[CH]O + C[C]=O	66.9
chloromethyl	COC(=O)C(O)C(=O)CCCl	COC(=O)[CH]O + O=[C]CCCl	67.9
acetamido	COC(=O)C(O)C(=O)CNC(C)=O	COC(=O)[CH]O + CC(=O)NC[C]=O	68.5
acetoxy	COC(=O)C(O)C(=O)COC(C)=O	COC(=O)[CH]O + CC(=O)OC[C]=O	69.1
4-chlorophenyl	COC(=O)C(O)C(=O)Cc1ccc(Cl)cc1	COC(=O)[CH]O + O=[C]Cc1ccc(Cl)cc1	69.2

**Proton affinity**

substituent	molecule	product	proton affinity (kcal/mol)
vinyl	C=Cc1cccc(NC(C)=O)c1	C=Cc1cccc(NC(C)=[OH+])c1	215.2
methyl	CC(=O)Nc1cccc(C)c1	CC(=[OH+])Nc1cccc(C)c1	216.3
methoxy	COc1cccc(NC(C)=O)c1	COc1cccc(NC(C)=[OH+])c1	216.4
phenyl	CC(=O)Nc1cccc(-c2ccccc2)c1	CC(=[OH+])Nc1cccc(-c2ccccc2)c1	216.5
acetamido	CC(=O)Nc1cccc(NC(C)=O)c1	CC(=O)Nc1cccc(NC(C)=[OH+])c1	217.1